# Computed electron affinities of radicals (gas phase, 298.15 K, from a machine-learned potential, ±2 kJ/mol)

| radical | anion | electron affinity (kJ/mol) |
| --- | --- | --- |
| [CH2]C(=O)OC1CCN(F)C1 | [CH2-]C(=O)OC1CCN(F)C1 | 197 |